Isomers (computed, gas phase, 298.15 K, machine-learned potential, ±0.4 kcal/mol):

C3HF3N2O2

isomer: relative enthalpy (kcal/mol)
N#CN(C(=O)O)C(F)(F)F: 0.0
FC(F)(F)Oc1nnco1: 23.4
FC(F)(F)Oc1ncno1: 27.8
FC(F)(F)Oc1cnno1: 45.4
FC(F)(F)Oc1conn1: 46.7
FC(F)(F)Oc1cnon1: 56.7

C13H22O3

C=C[C@H]1CC[C@H]2CC[C@H](CCO)OCO[C@H]21: 0.0
C=C[C@H]1CC[C@H]2CC[C@@H](CCO)OCO[C@H]21: 0.9
C=C[C@H]1CC[C@H]2CC[C@H](CCO)OCO[C@@H]21: 1.3
C=C[C@H]1CC[C@@H]2CC[C@H](CCO)OCO[C@H]21: 1.8